**Computed reaction enthalpies from bond strengths (gas phase, 298.15 K, bond dissociation enthalpies in kcal/mol, ±0.5 kcal/mol)**

N#CCNC(=O)CC#N + Cl (hydrogen chloride) → N#CCNC(=O)C(Cl)C#N + [H][H] (hydrogen): ΔH 24.8 kcal/mol
  broken: C-H in N#CCNC(=O)CC#N 91.8, Cl-H in Cl (hydrogen chloride) 103.0
  formed: C-Cl in N#CCNC(=O)C(Cl)C#N 65.9, H-H in [H][H] (hydrogen) 104.1

CC(C)(CO)CC#N + Cl (hydrogen chloride) → CC(C)(Cl)CC#N + CO (methanol): ΔH 8.7 kcal/mol
  broken: C-C in CC(C)(CO)CC#N 86.4, Cl-H in Cl (hydrogen chloride) 103.0
  formed: C-Cl in CC(C)(Cl)CC#N 84.7, C-H in CO (methanol) 96.0

C=COC(C)=O (vinyl acetate) + OO (hydrogen peroxide) → O (water) + C=COC(=O)CO: ΔH -60.4 kcal/mol
  broken: H-C in C=COC(C)=O (vinyl acetate) 98.3, O-O in OO (hydrogen peroxide) 50.1
  formed: H-O in O (water) 118.6, C-O in C=COC(=O)CO 90.2